## Conformers, computed (isolated molecules, atoms numbered as in the SMILES, hydrogens last, ±0.004 eV)

### O=[N+]([O-])[C@H]1CCC[C@H](NS(=O)(=O)c2ccncc2)OCC1

conformer: shape | relative energy (eV)
1: O1-N2-C4-C5 89°; C7-C8-N9-S10 157°; C8-N9-S10-O11 -48°; N9-S10-C13-C14 -125° | 0.000
2: O1-N2-C4-C5 -88°; C7-C8-N9-S10 155°; C8-N9-S10-O11 145°; N9-S10-C13-C14 -86° | 0.017
3: O1-N2-C4-C5 -88°; C7-C8-N9-S10 156°; C8-N9-S10-O11 149°; N9-S10-C13-C14 -76° | 0.017
4: O1-N2-C4-C5 89°; C7-C8-N9-S10 173°; C8-N9-S10-O11 -23°; N9-S10-C13-C14 -121° | 0.047
5: O1-N2-C4-C5 -51°; C7-C8-N9-S10 158°; C8-N9-S10-O11 -49°; N9-S10-C13-C14 -97° | 0.097

### O=[N+]([O-])[C@H]1CCC[C@@H](NS(=O)(=O)c2ccncc2)OCC1

1: O1-N2-C4-C5 146°; C7-C8-N9-S10 -145°; C8-N9-S10-O11 -177°; N9-S10-C13-C14 -61° | 0.000
2: O1-N2-C4-C5 -42°; C7-C8-N9-S10 -155°; C8-N9-S10-O11 -10°; N9-S10-C13-C14 80° | 0.036
3: O1-N2-C4-C5 -37°; C7-C8-N9-S10 -156°; C8-N9-S10-O11 -8°; N9-S10-C13-C14 86° | 0.037
4: O1-N2-C4-C5 -36°; C7-C8-N9-S10 -159°; C8-N9-S10-O11 -1°; N9-S10-C13-C14 -89° | 0.038
5: O1-N2-C4-C5 -116°; C7-C8-N9-S10 -155°; C8-N9-S10-O11 -9°; N9-S10-C13-C14 -95° | 0.043

### C=CCS/C=C\c1ccc(N)cc1

1: C1-C2-C3-S4 117°; C2-C3-S4-C5 -65°; C3-S4-C5-C6 -164°; C5-C6-C7-C8 161°; C9-C10-N11-H23 -157° | 0.000
2: C1-C2-C3-S4 -119°; C2-C3-S4-C5 64°; C3-S4-C5-C6 -170°; C5-C6-C7-C8 -19°; C9-C10-N11-H23 27° | 0.007
3: C1-C2-C3-S4 -1°; C2-C3-S4-C5 -72°; C3-S4-C5-C6 163°; C5-C6-C7-C8 22°; C9-C10-N11-H23 -157° | 0.046
4: C1-C2-C3-S4 4°; C2-C3-S4-C5 72°; C3-S4-C5-C6 167°; C5-C6-C7-C8 -160°; C9-C10-N11-H23 27° | 0.051
5: C1-C2-C3-S4 -118°; C2-C3-S4-C5 56°; C3-S4-C5-C6 47°; C5-C6-C7-C8 32°; C9-C10-N11-H23 157° | 0.063